Calculated bond dissociation enthalpy by substituent (gas phase, 298.15 K, machine-learned potential, ±0.03 eV)

substituent: molecule | product | bond dissociation enthalpy (eV)
fluoro: O=C(OCc1ccccc1)C(O)F | O=[C]OCc1ccccc1 + O[CH]F | 3.916
ethynyl: C#CC(O)C(=O)OCc1ccccc1 | C#C[CH]O + O=[C]OCc1ccccc1 | 3.285
methylsulfonyl: CS(=O)(=O)C(O)C(=O)OCc1ccccc1 | CS(=O)(=O)[CH]O + O=[C]OCc1ccccc1 | 3.672
cyclopropyl: O=C(OCc1ccccc1)C(O)C1CC1 | O=[C]OCc1ccccc1 + O[CH]C1CC1 | 3.869
amino: NC(O)C(=O)OCc1ccccc1 | N[CH]O + O=[C]OCc1ccccc1 | 3.820

allyl: C=CCCC(C(=O)O)c1ccc([N+](=O)[O-])cc1 | C=CCCC(C([O])=O)c1ccc([N+](=O)[O-])cc1 + [H] | 4.775
cyclopropyl: O=C(O)C(CC1CC1)c1ccc([N+](=O)[O-])cc1 | [O]C(=O)C(CC1CC1)c1ccc([N+](=O)[O-])cc1 + [H] | 4.777
carboxymethyl: O=C(O)CCC(C(=O)O)c1ccc([N+](=O)[O-])cc1 | [O]C(=O)C(CCC(=O)O)c1ccc([N+](=O)[O-])cc1 + [H] | 4.752
ethynyl: C#CCC(C(=O)O)c1ccc([N+](=O)[O-])cc1 | C#CCC(C([O])=O)c1ccc([N+](=O)[O-])cc1 + [H] | 4.818
H: CC(C(=O)O)c1ccc([N+](=O)[O-])cc1 | CC(C([O])=O)c1ccc([N+](=O)[O-])cc1 + [H] | 4.791